## Computed conformers (isolated molecules, atoms numbered as in the SMILES, hydrogens last, ±0.4 kJ/mol)

### CO[C@@H]1C[C@@H](C#CSC)C[C@H]1NC(C)=O

{"conformer": "1", "shape": "C1-O2-C3-C4 -162°; C10-C11-N12-C13 -166°; C11-N12-C13-C14 -177°", "energy_above_the_lowest_kj_per_mol": 0.0}
{"conformer": "2", "shape": "C1-O2-C3-C4 -84°; C10-C11-N12-C13 -171°; C11-N12-C13-C14 -179°", "energy_above_the_lowest_kj_per_mol": 4.3}
{"conformer": "3", "shape": "C1-O2-C3-C4 -164°; C10-C11-N12-C13 -167°; C11-N12-C13-C14 -178°", "energy_above_the_lowest_kj_per_mol": 5.1}
{"conformer": "4", "shape": "C1-O2-C3-C4 -79°; C10-C11-N12-C13 66°; C11-N12-C13-C14 -178°", "energy_above_the_lowest_kj_per_mol": 8.2}

### CO[C@@H]1C[C@H](C#CSC)C[C@@H]1NC(C)=O

{"conformer": "1", "shape": "C1-O2-C3-C4 -77°; C10-C11-N12-C13 87°; C11-N12-C13-C14 -179°", "energy_above_the_lowest_kj_per_mol": 0.0}
{"conformer": "2", "shape": "C1-O2-C3-C4 -77°; C10-C11-N12-C13 88°; C11-N12-C13-C14 -179°", "energy_above_the_lowest_kj_per_mol": 0.0}
{"conformer": "3", "shape": "C1-O2-C3-C4 -78°; C10-C11-N12-C13 89°; C11-N12-C13-C14 -178°", "energy_above_the_lowest_kj_per_mol": 0.8}
{"conformer": "4", "shape": "C1-O2-C3-C4 -173°; C10-C11-N12-C13 55°; C11-N12-C13-C14 -178°", "energy_above_the_lowest_kj_per_mol": 0.8}
{"conformer": "5", "shape": "C1-O2-C3-C4 -78°; C10-C11-N12-C13 89°; C11-N12-C13-C14 -179°", "energy_above_the_lowest_kj_per_mol": 1.0}

### Nc1ccc([C@@H]2CC[C@@H](F)C2=O)cc1

{"conformer": "1", "shape": "H15-N1-C2-C3 156°; C4-C5-C6-C7 173°", "energy_above_the_lowest_kj_per_mol": 0.0}
{"conformer": "2", "shape": "H15-N1-C2-C3 -27°; C4-C5-C6-C7 66°", "energy_above_the_lowest_kj_per_mol": 0.3}
{"conformer": "3", "shape": "H15-N1-C2-C3 -27°; C4-C5-C6-C7 -175°", "energy_above_the_lowest_kj_per_mol": 1.8}